Electron affinities of radicals, calculated (gas phase, 298.15 K, ±0.5 kcal/mol)

radical: anion; electron affinity (kcal/mol)
[CH2]S(=O)(=O)c1cccc(CC)n1: [CH2-]S(=O)(=O)c1cccc(CC)n1; 54.4
N#C[C]1CC(=O)N(C(=O)O)C1: N#C[C-]1CC(=O)N(C(=O)O)C1; 51.9
N#CC1[CH]C(=O)N(C(=O)O)C1: N#CC1[CH-]C(=O)N(C(=O)O)C1; 74.5
N#CC1CC(=O)N(C([O])=O)C1: N#CC1CC(=O)N(C(=O)[O-])C1; 97.4
[CH2]C(=O)c1ccc(O)o1: [CH2-]C(=O)c1ccc(O)o1; 47.3
CC(=O)c1ccc([O])o1: CC(=O)c1ccc([O-])o1; 58.2
COC1=C(CO)C=N[N]1: COc1[n-]ncc1CO; 64.1
COc1[nH]ncc1C[O]: COc1[nH]ncc1C[O-]; 52.6
Cc1cc(C([O])=O)no1: Cc1cc(C(=O)[O-])no1; 88.1
COC1=CC(C(F)(F)F)=N[N]1: COc1cc(C(F)(F)F)n[n-]1; 73.0
COC1=C[N]c2cc(C(C)C)ccc21: COc1c[n-]c2cc(C(C)C)ccc12; 47.1
Cc1nnc(S(=O)(=O)[N]c2ccc3ccccc3c2)[nH]1: Cc1nnc(S(=O)(=O)[N-]c2ccc3ccccc3c2)[nH]1; 76.9
CC1=NN=C(S(=O)(=O)Nc2ccc3ccccc3c2)[N]1: Cc1nnc(S(=O)(=O)Nc2ccc3ccccc3c2)[n-]1; 96.5
[NH]CCOC(=O)c1cccc(Cl)c1: [NH-]CCOC(=O)c1cccc(Cl)c1; 27.8
CNC1=C(SC2CCNCC2S(N)(=O)=O)[N]C=C1: CNc1cc[n-]c1SC1CCNCC1S(N)(=O)=O; 52.2
CNc1cc[nH]c1SC1CC[N]CC1S(N)(=O)=O: CNc1cc[nH]c1SC1CC[N-]CC1S(N)(=O)=O; 36.1
CNc1cc[nH]c1SC1CCNCC1S([NH])(=O)=O: CNc1cc[nH]c1SC1CCNCC1S([NH-])(=O)=O; 76.8
[CH2]C(=O)OCC(CCF)C(F)(F)F: [CH2-]C(=O)OCC(CCF)C(F)(F)F; 52.4